Distorted molecules: computed positions (Å) and forces (eV/Å, ±0.009); atoms in the order of the SMILES, hydrogens last

**CS(=O)(=O)CC(=O)/C=C(\O)[N+](=O)[O-]**

Energy above the relaxed shape: 8.401 eV

Positions:
C1 -1.710 0.544 -2.341
S2 -1.941 -0.678 -1.025
O3 -3.498 -0.751 -0.941
O4 -0.867 -1.480 -1.000
C5 -1.353 0.285 0.414
C6 -0.094 0.678 0.359
O7 0.476 1.571 -0.270
C8 0.891 -0.495 1.245
C9 2.332 -0.034 1.156
O10 2.738 0.865 0.568
N11 3.097 -1.033 1.762
O12 2.554 -2.155 2.526
O13 4.300 -0.992 1.734
H14 -0.658 0.721 -2.393
H15 -2.015 -0.062 -3.282
H16 -2.271 1.293 -2.241
H17 -1.950 -0.090 1.187
H18 -2.063 1.319 0.597
H19 0.291 -1.274 1.697
H20 2.185 1.445 0.270

Forces:
C1 3.396 -8.475 -2.441
S2 -9.592 9.454 0.406
O3 5.538 -1.275 0.034
O4 5.211 -7.558 -1.161
C5 -10.870 3.827 -0.690
C6 9.892 -1.919 2.398
O7 -1.303 -0.313 0.411
C8 1.624 5.812 -3.019
C9 -12.229 -12.534 6.646
O10 11.488 3.712 -2.640
N11 1.178 -5.280 4.077
O12 0.754 4.605 -3.169
O13 0.747 0.933 -0.751
H14 0.526 0.406 -0.026
H15 0.486 1.097 1.368
H16 -4.411 5.928 1.059
H17 0.767 -1.946 1.936
H18 1.665 -1.820 -1.556
H19 0.984 -0.123 0.249
H20 -5.853 5.464 -3.131

**CC(C)/C=C\C=C/C(F)F**

Energy above the relaxed shape: 0.505 eV

Positions:
C1 -1.784 1.200 -1.880
C2 -0.464 1.096 -1.231
C3 0.412 2.392 -1.513
C4 -0.531 0.858 0.263
C5 -0.074 -0.193 0.941
C6 0.649 -1.330 0.394
C7 1.129 -2.360 1.096
C8 0.969 -2.585 2.542
F9 2.215 -2.722 3.115
F10 0.309 -3.764 2.753
H11 -2.301 1.964 -1.446
H12 -2.295 0.274 -1.763
H13 -1.664 1.423 -2.919
H14 0.175 0.318 -1.684
H15 0.476 2.607 -2.516
H16 -0.153 3.268 -1.002
H17 1.379 2.343 -1.008
H18 -1.077 1.608 0.756
H19 -0.270 -0.208 2.016
H20 0.834 -1.289 -0.683
H21 1.644 -3.153 0.578
H22 0.473 -1.804 3.071

Forces:
C1 0.999 -1.499 -0.873
C2 3.520 0.435 0.243
C3 -2.189 0.438 4.108
C4 0.012 -0.372 -1.818
C5 0.012 -0.381 0.914
C6 -0.010 0.611 -0.423
C7 -0.046 -0.278 -0.477
C8 0.730 -0.557 0.015
F9 -0.382 -0.072 -0.110
F10 0.127 0.276 0.062
H11 -1.722 2.026 1.162
H12 -0.723 -0.615 -0.030
H13 -0.024 0.051 -0.708
H14 -0.658 -0.108 0.064
H15 0.314 0.337 -2.323
H16 0.922 -1.137 -0.881
H17 -0.060 -0.135 -0.329
H18 -0.581 0.889 0.922
H19 0.089 0.061 -0.324
H20 -0.009 -0.236 0.408
H21 0.137 -0.123 -0.009
H22 -0.460 0.390 0.409

**C=CC/C(O)=C/C(=O)CC(N)=O**

Energy above the relaxed shape: 0.446 eV

Positions:
C1 -3.049 2.478 -0.510
C2 -1.949 2.341 0.240
C3 -1.819 1.434 1.410
C4 -0.796 0.309 1.271
O5 -0.428 -0.230 2.410
C6 -0.323 -0.030 0.089
C7 0.625 -1.134 -0.015
O8 1.053 -1.717 1.075
C9 1.163 -1.507 -1.336
C10 2.705 -1.527 -1.528
N11 3.415 -2.060 -0.490
O12 3.223 -0.994 -2.507
H13 -3.899 1.899 -0.243
H14 -3.105 3.184 -1.316
H15 -1.082 2.940 -0.018
H16 -1.509 2.016 2.308
H17 -2.786 0.994 1.614
H18 0.174 -0.927 2.194
H19 -0.648 0.447 -0.830
H20 0.835 -2.573 -1.497
H21 0.758 -0.941 -2.143
H22 4.409 -1.992 -0.521
H23 2.908 -2.301 0.346

Forces:
C1 0.821 -0.050 0.748
C2 0.136 0.413 -0.713
C3 0.677 -0.006 0.817
C4 -1.581 1.957 1.498
O5 -1.598 1.480 0.775
C6 1.504 -1.933 -2.549
C7 0.843 0.095 3.474
O8 -0.904 1.003 -3.115
C9 0.639 -2.270 -0.544
C10 0.561 1.240 0.297
N11 -0.992 0.047 -0.784
O12 -0.653 -0.874 0.774
H13 -0.775 -0.313 -0.093
H14 -0.030 0.075 -0.206
H15 0.086 -0.024 0.081
H16 -0.300 -0.385 -0.500
H17 -0.220 -0.216 0.255
H18 1.460 -1.556 -0.420
H19 -0.034 -0.012 0.356
H20 0.247 0.807 0.071
H21 -0.266 0.539 -0.388
H22 0.240 0.007 0.052
H23 0.141 -0.025 0.116

**COC(CCC#N)(OC)c1ccc(C)cc1**

Energy above the relaxed shape: 7.448 eV

Positions:
C1 1.838 -2.219 -0.727
O2 2.007 -0.699 -1.095
C3 1.155 0.128 -0.089
C4 1.558 1.465 -0.564
C5 0.824 2.367 0.470
C6 1.210 3.912 -0.165
N7 1.571 4.935 -0.458
O8 1.683 -0.234 1.371
C9 3.203 0.035 1.430
C10 -0.341 -0.348 -0.129
C11 -0.957 -0.338 1.124
C12 -2.402 -0.691 1.123
C13 -3.065 -0.818 -0.056
C14 -4.338 -1.144 -0.125
C15 -2.298 -0.649 -1.189
C16 -0.859 -0.457 -1.315
H17 2.096 -2.406 0.276
H18 2.390 -2.709 -1.502
H19 0.818 -2.516 -0.860
H20 1.159 1.553 -1.560
H21 2.643 1.572 -0.690
H22 1.205 2.293 1.360
H23 -0.318 2.385 0.444
H24 3.405 -0.362 2.417
H25 3.593 -0.419 0.800
H26 3.331 1.170 1.405
H27 -0.481 -0.288 2.116
H28 -2.948 -0.838 2.050
H29 -4.682 -2.053 -0.213
H30 -4.958 -0.766 0.769
H31 -5.047 -0.648 -1.070
H32 -2.721 -0.769 -2.308
H33 -0.483 -0.347 -2.173

Forces:
C1 -0.260 2.836 -2.033
O2 -2.173 -2.219 2.902
C3 3.021 -4.906 0.327
C4 -1.876 0.321 1.418
C5 -1.569 4.953 -8.090
C6 -2.109 -6.719 3.518
N7 1.308 3.922 -1.428
O8 1.142 1.510 -3.215
C9 -9.239 8.271 10.701
C10 6.143 2.849 4.824
C11 -4.144 -1.980 0.320
C12 3.732 1.091 1.624
C13 7.128 1.443 -1.238
C14 -10.760 4.938 -0.858
C15 1.388 -0.527 -5.728
C16 -8.881 -1.387 4.670
H17 0.803 -0.064 0.986
H18 0.719 -0.292 0.036
H19 -0.702 0.154 -0.070
H20 -0.389 0.337 -0.286
H21 -0.413 0.129 0.690
H22 1.997 -0.190 5.021
H23 1.777 -0.541 -0.023
H24 0.365 0.204 0.092
H25 6.532 -7.133 -10.567
H26 0.218 -1.717 -0.002
H27 0.137 0.224 -1.086
H28 0.221 0.162 0.038
H29 -0.806 -5.385 -0.437
H30 0.991 -0.358 -1.001
H31 2.362 -0.897 2.267
H32 0.076 0.279 2.868
H33 3.259 0.692 -6.244

**C=CCSSCN**

Energy above the relaxed shape: 0.247 eV

Positions:
C1 1.002 2.494 -0.707
C2 0.395 1.736 -1.592
C3 0.429 0.247 -1.553
S4 -1.057 -0.611 -1.031
S5 -1.372 0.020 0.880
C6 -0.432 -1.191 1.811
N7 -0.824 -2.604 1.688
H8 1.683 2.124 0.023
H9 0.917 3.571 -0.741
H10 -0.296 2.105 -2.289
H11 0.695 -0.184 -2.513
H12 1.286 -0.076 -0.843
H13 0.621 -1.140 1.519
H14 -0.547 -0.900 2.851
H15 -0.712 -2.871 0.699
H16 -1.802 -2.680 1.918

Forces:
C1 0.391 1.205 -0.014
C2 -0.501 -1.577 0.430
C3 2.667 -0.432 1.573
S4 -0.620 0.009 -0.012
S5 -0.270 0.382 -0.451
C6 0.466 -1.446 0.107
N7 0.425 0.734 -0.653
H8 0.261 -0.484 0.433
H9 -0.123 0.050 -0.036
H10 -0.702 0.894 -0.908
H11 -0.202 -0.095 -0.292
H12 -1.277 0.442 -1.046
H13 -0.161 0.212 0.178
H14 0.107 0.169 0.067
H15 -0.214 0.096 0.684
H16 -0.248 -0.160 -0.059

**CN(C)/C=N/OC(=O)CC(F)F**

Energy above the relaxed shape: 9.365 eV

Positions:
C1 -2.348 1.649 -2.454
N2 -0.537 1.500 -2.017
C3 0.048 2.477 -1.827
C4 -0.613 0.328 -1.242
N5 0.613 0.418 -0.493
O6 0.323 -0.885 0.069
C7 1.199 -0.982 1.382
O8 1.637 0.030 1.755
C9 1.216 -2.512 1.836
C10 1.080 -2.438 3.430
F11 -0.296 -2.020 3.783
F12 1.255 -3.681 3.824
H13 -2.731 0.742 -2.657
H14 -2.148 2.283 -3.461
H15 -2.646 2.578 -1.767
H16 0.965 2.366 -1.732
H17 0.049 3.309 -2.916
H18 -0.175 3.245 -0.969
H19 -1.279 -0.483 -1.209
H20 0.314 -3.087 1.286
H21 2.247 -2.674 1.586
H22 1.781 -1.885 3.929

Forces:
C1 5.644 8.485 -0.902
N2 -16.990 -18.018 -4.407
C3 1.833 19.943 -0.024
C4 8.554 6.549 1.196
N5 -6.581 -3.349 -1.673
O6 4.123 -1.792 4.444
C7 -3.676 -1.563 -3.703
O8 1.219 0.229 1.408
C9 -2.363 3.418 0.735
C10 -3.798 -1.355 -3.378
F11 3.183 -0.808 -0.724
F12 -0.365 -1.428 1.030
H13 -1.600 -2.873 0.147
H14 -0.615 -1.806 1.902
H15 -0.099 -2.977 -0.817
H16 8.812 -1.155 0.930
H17 -0.142 -1.999 2.678
H18 -0.390 -1.101 -0.767
H19 -0.885 -0.438 -0.424
H20 2.574 1.201 1.442
H21 0.325 -1.352 -0.145
H22 1.236 2.191 1.050

**COC(=O)CC[C@@H](Br)C1CCC1**

Energy above the relaxed shape: 5.945 eV

Positions:
C1 1.940 3.947 0.519
O2 2.484 2.500 0.352
C3 1.561 1.594 0.711
O4 0.195 1.672 0.955
C5 2.365 0.345 0.577
C6 1.059 -1.015 0.541
C7 0.161 -1.084 -0.670
Br8 0.992 -1.655 -2.194
C9 -1.028 -1.839 -0.252
C10 -2.050 -1.947 -1.454
C11 -2.890 -0.886 -0.592
C12 -1.986 -1.261 0.767
H13 1.607 4.087 1.462
H14 1.241 4.126 -0.349
H15 2.852 4.533 0.353
H16 2.933 0.035 1.203
H17 2.598 0.196 -0.461
H18 0.604 -0.865 1.451
H19 1.599 -1.820 0.651
H20 -0.111 0.074 -0.822
H21 -0.792 -2.941 -0.124
H22 -2.568 -2.898 -1.412
H23 -1.780 -1.477 -2.401
H24 -2.741 0.142 -1.027
H25 -3.916 -0.960 -0.548
H26 -1.752 -0.351 1.207
H27 -2.648 -2.096 1.184

Forces:
C1 2.306 -1.399 -4.853
O2 -3.153 3.087 1.370
C3 -4.542 -0.689 0.441
O4 8.160 0.559 -1.283
C5 -11.796 -0.724 -8.074
C6 1.680 5.206 -1.408
C7 -0.432 5.006 3.058
Br8 1.118 -0.863 -1.647
C9 -0.199 -4.032 -2.465
C10 -1.333 2.476 2.435
C11 2.563 0.722 -0.363
C12 -3.471 -1.373 -4.053
H13 -1.514 0.173 2.740
H14 0.490 -0.216 1.456
H15 -0.358 -0.125 0.056
H16 7.160 -3.047 7.636
H17 1.005 0.442 -0.258
H18 -1.727 0.603 1.670
H19 3.034 -4.500 0.232
H20 0.083 -2.496 -0.079
H21 0.624 1.251 0.731
H22 0.167 -0.124 -0.748
H23 0.052 -0.943 -0.010
H24 0.409 -0.842 0.818
H25 -2.318 -0.654 0.358
H26 0.560 0.940 1.810
H27 1.435 1.562 0.429

**COCC#Cc1ccncc1**

Energy above the relaxed shape: 1.030 eV

Positions:
C1 2.971 -1.690 1.131
O2 1.941 -2.651 1.244
C3 0.784 -2.120 1.844
C4 0.123 -1.102 1.019
C5 -0.402 -0.267 0.319
C6 -1.019 0.709 -0.522
C7 -1.738 1.779 0.011
C8 -2.311 2.699 -0.856
N9 -2.217 2.629 -2.187
C10 -1.529 1.600 -2.687
C11 -0.918 0.624 -1.913
H12 3.830 -2.197 0.703
H13 3.239 -1.291 2.114
H14 2.674 -0.864 0.481
H15 0.106 -2.957 2.000
H16 1.024 -1.689 2.823
H17 -1.845 1.889 1.081
H18 -2.874 3.535 -0.463
H19 -1.442 1.539 -4.090
H20 -0.377 -0.189 -2.373

Forces:
C1 0.025 0.006 -0.003
O2 -0.005 0.004 0.008
C3 0.011 -0.024 0.031
C4 -0.034 0.053 -0.053
C5 0.020 -0.043 0.006
C6 -0.032 0.062 -0.026
C7 -0.029 0.048 0.051
C8 0.024 -0.045 0.065
N9 0.202 -0.297 -0.442
C10 0.027 0.162 -3.908
C11 0.074 -0.107 -0.357
H12 -0.014 0.005 0.000
H13 -0.005 -0.003 -0.006
H14 0.001 -0.007 0.004
H15 0.000 0.003 -0.003
H16 -0.004 0.002 -0.007
H17 0.001 -0.001 -0.024
H18 0.007 -0.005 -0.019
H19 -0.268 0.174 4.676
H20 -0.003 0.013 0.010